Conformers of CC(C)(C)c1cn(CO)cn1, computed (gas phase, atoms numbered as in the SMILES, hydrogens last, machine-learned potential, ±0.1 kcal/mol)

conformer: shape | ΔE (kcal/mol)
- 1: C1-C2-C5-C6 -118°; C6-N7-C8-O9 -67°; N7-C8-O9-H24 -60° | 0.00
- 2: C1-C2-C5-C6 -1°; C6-N7-C8-O9 -78°; N7-C8-O9-H24 170° | 2.25